Length of the C-C bond by substituent, calculated (isolated molecules)

| substituent | molecule | length of the C-C bond (Å) |
| --- | --- | --- |
| H | O=CC(=O)CO | 1.519 |
| difluoromethyl | O=C(CO)C(=O)C(F)F | 1.525 |
| 4-cyanophenyl | N#Cc1ccc(C(=O)C(=O)CO)cc1 | 1.530 |
| cyclobutyl | O=C(CO)C(=O)C1CCC1 | 1.532 |
| carbamoyl | NC(=O)C(=O)C(=O)CO | 1.537 |
| tert-butyl | CC(C)(C)C(=O)C(=O)CO | 1.540 |